Distorted molecules, calculated positions (Å) and forces (eV/Å, ±0.009). Atoms in the order of the SMILES, hydrogens last

## C=C[C@@H](CC)C[C@H](N)C=C

Energy above the relaxed shape: 0.359 eV

C1: at (1.793, 2.058, -0.053); force (-0.443, -1.524, -1.055)
C2: at (1.310, 0.955, 0.527); force (0.074, -0.128, -0.419)
C3: at (0.852, -0.300, -0.176); force (0.460, 0.717, -1.219)
C4: at (1.773, -1.467, 0.163); force (0.002, -0.365, -0.195)
C5: at (3.192, -1.318, -0.285); force (1.343, 3.095, 1.111)
C6: at (-0.585, -0.656, 0.136); force (-0.243, -1.442, 0.174)
C7: at (-1.646, 0.278, -0.365); force (-0.679, 1.025, -0.881)
N8: at (-1.691, 1.504, 0.452); force (-1.543, -0.385, -0.276)
C9: at (-3.005, -0.414, -0.395); force (1.523, 0.932, 0.439)
C10: at (-4.018, -0.111, 0.386); force (-0.624, 1.180, 1.151)
H11: at (1.893, 2.102, -1.133); force (-0.072, 0.002, 0.042)
H12: at (2.126, 2.890, 0.476); force (0.411, 1.165, 0.947)
H13: at (1.240, 0.898, 1.592); force (-0.017, 0.122, 0.684)
H14: at (0.924, -0.088, -1.275); force (-0.013, -0.265, 0.640)
H15: at (1.450, -2.389, -0.304); force (-0.722, -0.144, -0.100)
H16: at (1.730, -1.643, 1.229); force (0.028, -0.041, 0.428)
H17: at (3.821, -2.133, -0.040); force (0.403, -0.981, 0.382)
H18: at (3.683, -0.383, 0.209); force (-0.783, -1.520, -0.766)
H19: at (3.301, -1.145, -1.338); force (-0.233, 0.039, -0.679)
H20: at (-0.793, -1.660, -0.326); force (0.247, 0.731, 0.468)
H21: at (-0.717, -0.762, 1.226); force (-0.001, -0.065, -0.274)
H22: at (-1.426, 0.538, -1.438); force (-0.001, -0.303, 0.616)
H23: at (-2.408, 2.130, 0.066); force (0.352, -0.370, 0.269)
H24: at (-0.836, 1.997, 0.389); force (0.940, 0.376, -0.096)
H25: at (-3.071, -1.202, -1.093); force (-0.143, -0.806, -0.701)
H26: at (-3.968, 0.714, 1.135); force (0.045, -0.849, -0.738)
H27: at (-4.948, -0.636, 0.296); force (-0.314, -0.193, 0.047)

## CC#C[C@@H](F)CC(F)F

Energy above the relaxed shape: 2.252 eV

C1: at (-2.545, 1.116, 2.236); force (3.051, 4.848, 3.732)
C2: at (-1.460, 0.917, 1.390); force (7.012, -1.919, -6.098)
C3: at (-0.529, 0.631, 0.530); force (-3.692, 1.500, 5.037)
C4: at (0.784, 0.442, -0.177); force (-6.996, 0.503, -5.713)
F5: at (1.827, 0.582, 0.456); force (6.132, 1.329, 4.737)
C6: at (0.773, -0.925, -0.823); force (-3.945, 1.197, -3.238)
C7: at (1.834, -1.100, -1.844); force (1.165, -0.757, -0.415)
F8: at (1.720, -0.288, -2.962); force (-0.065, -0.349, 1.497)
F9: at (1.865, -2.378, -2.351); force (-0.294, 0.461, 0.415)
H10: at (-2.167, 1.106, 3.365); force (-0.475, 0.731, -2.130)
H11: at (-3.065, 2.033, 2.004); force (-0.398, 0.057, 0.241)
H12: at (-3.074, 0.326, 2.294); force (-4.435, -5.271, -0.257)
H13: at (0.707, 1.240, -1.020); force (0.370, -1.147, 1.019)
H14: at (0.746, -1.670, -0.071); force (0.166, -0.936, 0.442)
H15: at (-0.240, -0.903, -1.452); force (1.830, -0.577, 1.489)
H16: at (2.773, -0.953, -1.316); force (0.572, 0.328, -0.756)

## C(/C=C\C1CCC1)=C/c1ccco1

Energy above the relaxed shape: 4.140 eV

C1: at (1.011, 0.198, -0.284); force (0.053, 3.377, -2.668)
C2: at (-0.471, 0.308, 0.073); force (7.210, 9.472, -8.761)
C3: at (-1.122, -0.485, 0.696); force (-8.180, -4.608, 7.707)
C4: at (-0.634, -1.624, 1.471); force (-0.993, -2.057, -5.196)
C5: at (-0.923, -1.887, 2.827); force (-0.310, 0.255, 6.413)
C6: at (-1.288, -3.380, 2.533); force (-1.574, 0.996, 2.615)
C7: at (-1.536, -2.992, 1.111); force (0.832, 0.689, -2.112)
C8: at (1.898, 0.981, -1.130); force (-6.180, -1.132, 3.057)
C9: at (1.485, 2.200, -1.822); force (-3.363, -3.702, 2.408)
C10: at (2.230, 2.850, -2.606); force (-0.292, 7.235, -3.700)
C11: at (1.392, 4.126, -3.114); force (-0.505, -4.884, 1.132)
C12: at (0.104, 3.764, -2.779); force (1.410, -0.578, 1.787)
O13: at (0.130, 2.586, -1.862); force (1.082, 2.108, -1.554)
H14: at (1.417, -0.669, 0.053); force (1.508, -2.234, 1.053)
H15: at (-0.954, 1.187, -0.472); force (0.601, -1.236, 1.086)
H16: at (-2.235, -0.089, 0.959); force (2.289, -1.542, -0.688)
H17: at (0.354, -1.915, 1.134); force (0.336, 0.151, 0.451)
H18: at (-0.121, -1.545, 3.642); force (-1.320, -1.122, -1.660)
H19: at (-1.849, -1.410, 3.265); force (0.692, -0.142, -1.011)
H20: at (-2.047, -3.834, 3.230); force (0.252, 0.532, -1.072)
H21: at (-0.472, -3.996, 2.642); force (2.052, -1.309, -0.054)
H22: at (-1.049, -3.682, 0.312); force (-1.216, 1.214, 1.209)
H23: at (-2.568, -2.642, 0.845); force (0.915, -0.665, 0.250)
H24: at (2.862, 0.626, -1.208); force (1.894, -0.390, -0.361)
H25: at (3.204, 2.770, -2.913); force (2.137, -0.526, -0.118)
H26: at (1.805, 4.812, -3.805); force (-0.133, 0.714, -0.359)
H27: at (-0.879, 4.258, -2.874); force (0.801, -0.617, 0.147)

## CC(C)[C@@](O)(C#N)CO

Energy above the relaxed shape: 5.003 eV

C1: at (2.080, -0.084, 0.697); force (0.918, 4.739, -6.225)
C2: at (0.870, -0.308, -0.239); force (-1.801, -4.938, -0.538)
C3: at (0.894, 0.459, -1.583); force (-1.366, -3.499, -1.897)
C4: at (-0.566, -0.280, 0.515); force (4.623, 6.144, -1.376)
O5: at (-0.423, -0.816, 1.707); force (-0.945, -2.721, 2.361)
C6: at (-0.537, 1.342, 0.838); force (-3.985, 6.880, 1.203)
N7: at (-0.919, 2.531, 1.076); force (2.808, -7.787, -1.557)
C8: at (-1.806, -0.519, -0.259); force (6.287, -0.377, -6.466)
O9: at (-2.807, -0.427, 0.522); force (3.165, -16.496, 1.089)
H10: at (1.998, -0.426, 1.629); force (-0.196, -1.707, 3.393)
H11: at (2.051, 1.113, 0.718); force (0.682, -2.285, 0.474)
H12: at (3.059, -0.369, 0.080); force (-2.071, 0.446, 1.707)
H13: at (0.854, -1.510, -0.468); force (0.355, 2.487, 0.012)
H14: at (0.811, 1.480, -1.525); force (-0.156, 2.502, 0.629)
H15: at (0.020, 0.135, -2.362); force (1.919, 0.489, 2.052)
H16: at (1.802, 0.232, -2.155); force (-0.032, -0.009, 0.378)
H17: at (-1.302, -1.064, 2.058); force (0.600, 0.288, -0.175)
H18: at (-1.535, -1.538, -0.744); force (-1.497, 0.880, 0.935)
H19: at (-1.658, 0.187, -1.256); force (-1.183, -1.311, 2.599)
H20: at (-3.165, 0.260, 0.593); force (-8.123, 16.275, 1.404)

## NC[C@@H](Nc1ccc([N+](=O)[O-])cc1)C(=O)O

Energy above the relaxed shape: 3.279 eV

N1: at (-1.883, 0.402, 3.047); force (-0.579, -4.469, 1.765)
C2: at (-0.559, -0.390, 3.096); force (-2.479, 1.040, 4.364)
C3: at (0.152, -0.202, 1.833); force (3.565, -0.571, 3.011)
N4: at (-0.714, -0.494, 0.872); force (1.569, -2.265, -7.453)
C5: at (-0.298, -0.489, -0.545); force (0.027, 0.501, 2.874)
C6: at (1.013, -0.476, -0.937); force (1.954, 0.504, 4.274)
C7: at (1.425, -0.349, -2.215); force (2.245, -0.339, 0.361)
C8: at (0.567, -0.329, -3.180); force (-9.202, -0.797, -3.124)
N9: at (0.841, -0.385, -4.582); force (4.623, 1.554, -1.568)
O10: at (-0.017, -0.383, -5.453); force (0.155, -0.369, 1.002)
O11: at (2.122, -0.266, -4.860); force (-3.285, -0.651, 0.524)
C12: at (-0.992, -0.421, -2.907); force (10.029, 0.656, 7.435)
C13: at (-1.247, -0.419, -1.535); force (-4.042, -1.148, -1.938)
C14: at (0.683, 1.221, 1.840); force (-1.968, -0.012, -2.614)
O15: at (0.010, 2.112, 1.358); force (0.691, 0.076, 0.975)
O16: at (1.924, 1.289, 2.207); force (2.318, 3.090, 1.476)
H17: at (-1.742, 1.344, 3.122); force (0.653, 2.881, 0.184)
H18: at (-2.438, 0.108, 3.917); force (1.064, 0.655, -1.839)
H19: at (-0.870, -1.414, 3.348); force (0.230, 0.114, -0.843)
H20: at (0.003, -0.102, 4.051); force (-0.139, -0.032, -1.536)
H21: at (1.006, -0.935, 1.925); force (-0.449, 0.809, -0.548)
H22: at (-1.621, -0.247, 0.980); force (-3.120, 1.020, 0.690)
H23: at (1.816, -0.428, -0.130); force (-1.126, -0.253, -1.147)
H24: at (2.420, -0.342, -2.535); force (1.568, 0.077, 0.159)
H25: at (-1.571, -0.424, -3.643); force (-5.068, -0.074, -5.737)
H26: at (-2.335, -0.584, -1.238); force (1.416, 0.584, -0.261)
H27: at (2.178, 2.290, 2.309); force (-0.651, -2.583, -0.486)

## C=C[C@@H](OC/C=C\[C@@H]1CO1)c1ccc(F)cc1

Energy above the relaxed shape: 0.249 eV

C1: at (1.984, -3.175, 1.740); force (-0.009, 0.060, -0.019)
C2: at (2.018, -1.869, 1.480); force (-0.029, -0.084, -0.024)
C3: at (1.110, -1.161, 0.519); force (-0.226, 0.083, -0.242)
O4: at (0.254, -2.124, -0.076); force (-0.459, -0.590, -0.293)
C5: at (-0.661, -1.652, -1.090); force (3.178, 4.909, 1.697)
C6: at (0.152, -1.059, -2.242); force (-0.583, -0.736, 0.092)
C7: at (0.084, 0.175, -2.753); force (-0.073, -0.037, 0.136)
C8: at (-0.757, 1.278, -2.260); force (-0.044, 0.008, -0.018)
C9: at (-1.145, 2.370, -3.156); force (0.026, 0.007, -0.044)
O10: at (-0.093, 2.557, -2.213); force (-0.011, -0.013, 0.001)
C11: at (0.328, -0.067, 1.215); force (-0.031, 0.002, -0.020)
C12: at (0.452, 1.261, 0.821); force (0.004, -0.008, 0.004)
C13: at (-0.291, 2.264, 1.439); force (-0.004, 0.000, -0.011)
C14: at (-1.159, 1.903, 2.450); force (-0.012, 0.002, 0.009)
F15: at (-1.889, 2.858, 3.052); force (0.000, 0.005, 0.002)
C16: at (-1.311, 0.591, 2.869); force (0.026, -0.011, -0.013)
C17: at (-0.557, -0.393, 2.244); force (-0.003, -0.001, -0.002)
H18: at (1.278, -3.822, 1.242); force (-0.002, -0.001, -0.001)
H19: at (2.668, -3.609, 2.453); force (0.020, -0.020, 0.022)
H20: at (2.730, -1.227, 1.985); force (-0.010, 0.007, -0.010)
H21: at (1.725, -0.688, -0.257); force (0.011, 0.019, 0.003)
H22: at (-1.237, -2.422, -1.372); force (-1.946, -2.818, -0.899)
H23: at (-1.258, -0.822, -0.628); force (0.071, -0.863, -0.434)
H24: at (0.833, -1.769, -2.698); force (0.054, 0.047, -0.036)
H25: at (0.707, 0.429, -3.603); force (0.078, 0.011, 0.059)
H26: at (-1.385, 1.094, -1.398); force (0.002, -0.006, -0.003)
H27: at (-0.829, 2.336, -4.193); force (-0.009, 0.000, 0.035)
H28: at (-2.050, 2.926, -2.952); force (-0.010, 0.008, 0.006)
H29: at (1.119, 1.523, 0.010); force (0.004, 0.003, -0.005)
H30: at (-0.213, 3.296, 1.132); force (0.002, 0.011, 0.001)
H31: at (-2.001, 0.360, 3.666); force (-0.012, -0.001, 0.009)
H32: at (-0.653, -1.426, 2.549); force (-0.002, 0.006, 0.001)

## C=C[C@@H](C[C@H](C=C)c1ccc(N)cc1)C(=O)O

Energy above the relaxed shape: 0.683 eV

C1: at (0.867, -2.787, 2.826); force (-0.001, 0.020, -0.023)
C2: at (1.093, -2.782, 1.514); force (-0.001, -0.013, 0.024)
C3: at (0.432, -1.831, 0.553); force (-0.013, 0.011, 0.010)
C4: at (1.476, -0.999, -0.190); force (0.011, -0.005, -0.032)
C5: at (0.870, 0.013, -1.175); force (0.078, 0.055, 0.062)
C6: at (1.969, 0.796, -1.838); force (-0.011, -0.017, 0.009)
C7: at (2.286, 0.697, -3.128); force (0.001, -0.008, -0.011)
C8: at (-0.126, 0.930, -0.497); force (-0.205, 0.268, 0.244)
C9: at (0.243, 1.736, 0.580); force (-0.485, 1.712, 1.819)
C10: at (-0.638, 2.637, 1.312); force (-3.037, -6.422, -8.677)
C11: at (-2.003, 2.609, 0.779); force (1.708, 0.853, 1.642)
N12: at (-2.945, 3.392, 1.454); force (-0.268, 0.003, -0.161)
C13: at (-2.379, 1.808, -0.298); force (0.388, 0.039, 0.195)
C14: at (-1.449, 0.985, -0.922); force (-0.052, -0.011, -0.042)
C15: at (-0.389, -2.647, -0.421); force (-0.027, 0.009, 0.043)
O16: at (0.027, -3.156, -1.429); force (0.021, -0.016, -0.042)
O17: at (-1.667, -2.780, -0.016); force (0.012, 0.017, 0.014)
H18: at (1.380, -3.476, 3.479); force (-0.001, -0.005, 0.005)
H19: at (0.163, -2.097, 3.274); force (0.005, -0.009, 0.001)
H20: at (1.799, -3.481, 1.079); force (0.001, -0.004, -0.007)
H21: at (-0.249, -1.184, 1.106); force (-0.001, -0.001, -0.003)
H22: at (2.144, -1.665, -0.739); force (-0.011, 0.003, 0.008)
H23: at (2.078, -0.473, 0.554); force (0.002, -0.001, 0.000)
H24: at (0.344, -0.545, -1.952); force (-0.019, 0.002, -0.005)
H25: at (2.531, 1.471, -1.200); force (-0.005, 0.001, 0.007)
H26: at (3.093, 1.276, -3.554); force (0.001, 0.002, -0.005)
H27: at (1.745, 0.032, -3.788); force (-0.002, 0.004, 0.004)
H28: at (1.264, 1.723, 0.942); force (0.144, -0.160, -0.132)
H29: at (-0.366, 3.176, 2.049); force (1.865, 3.645, 5.003)
H30: at (-2.551, 4.188, 1.928); force (-0.032, -0.026, -0.028)
H31: at (-3.732, 3.662, 0.889); force (-0.062, 0.027, 0.029)
H32: at (-3.404, 1.827, -0.645); force (0.002, 0.039, 0.051)
H33: at (-1.764, 0.372, -1.758); force (-0.003, 0.006, 0.013)
H34: at (-2.099, -3.349, -0.666); force (-0.004, -0.020, -0.015)